**Calculated enthalpies of isomers (isolated molecules, 298.15 K, machine-learned potential, ±0.4 kcal/mol)**

C9H14O3

isomer	ΔH relative to the lowest isomer listed (kcal/mol)
C=CCCC(=O)C(=O)CCOC	31.9
CC(C)CC(=O)C(=O)C[C@H]1CO1	30.8
O=C(CCO)C(=O)CC1CCC1	25.1
C=CCCC(=O)C(=O)CCCO	21.9
C=C(C)CC(=O)C(=O)CCCO	18.8
CC(C)(C)CC(=O)C(=O)CC=O	7.4
CCC/C=C/C(=O)CC(=O)OC	6.4
CCCC(=O)C(=O)CCC(C)=O	0.0

C7H13FSi

isomer	ΔH relative to the lowest isomer listed (kcal/mol)
C=C[C@H](F)C[C@H]([SiH3])C=C	31.9
C[Si](C)(C)CC#CCF	12.0
C=C(/C=C\F)[Si](C)(C)C	0.0

C16H23N3O

isomer	ΔH relative to the lowest isomer listed (kcal/mol)
O=C(N[C@H]1CCc2cn[nH]c2C1)[C@H]1CCC[C@@H]2CC[C@H]21	7.8
O=C(N[C@H]1CCc2cn[nH]c2C1)[C@H]1CCC[C@H]2CC[C@@H]21	2.7
O=C(N[C@H]1CCc2cn[nH]c2C1)[C@H]1CCC[C@H]2CC[C@H]21	0.1
O=C(N[C@H]1CCc2cn[nH]c2C1)[C@@H]1CCC[C@H]2CC[C@H]21	0.0